# Calculated conformers (isolated molecules, atoms numbered as in the SMILES, hydrogens last, from a machine-learned potential, ±0.1 kcal/mol)

## Cc1ccnc(Oc2c(F)c[nH]c2Nc2cncc(S)n2)c1

| conformer | shape | ΔE (kcal/mol) |
| --- | --- | --- |
| 1 | N5-C6-O7-C8 26°; C6-O7-C8-C9 126°; N12-C13-N14-C15 11°; C13-N14-C15-C16 -174°; C18-C19-S20-H33 1°; hydrogen bond N12-H···N21 2.10 Å; hydrogen bond N14-H···N5 1.98 Å | 0.00 |
| 2 | N5-C6-O7-C8 27°; C6-O7-C8-C9 126°; N12-C13-N14-C15 11°; C13-N14-C15-C16 -172°; C18-C19-S20-H33 -167°; hydrogen bond N12-H···N21 2.10 Å; hydrogen bond N14-H···N5 1.98 Å | 0.20 |
| 3 | N5-C6-O7-C8 -12°; C6-O7-C8-C9 -123°; N12-C13-N14-C15 -94°; C13-N14-C15-C16 21°; C18-C19-S20-H33 -179°; hydrogen bond N14-H···N5 2.22 Å | 1.68 |

## CCC[C@H]1[C@H](NO)[C@H](F)[C@H]2CCC[C@]12/C=N\c1cccnc1

| conformer | shape | ΔE (kcal/mol) |
| --- | --- | --- |
| 1 | C1-C2-C3-C4 -72°; C2-C3-C4-C5 162°; C4-C5-N6-O7 164°; C5-N6-O7-H33 104°; C13-C14-C15-N16 -23° | 0.00 |
| 2 | C1-C2-C3-C4 65°; C2-C3-C4-C5 62°; C4-C5-N6-O7 -62°; C5-N6-O7-H33 128°; C13-C14-C15-N16 -23° | 0.17 |
| 3 | C1-C2-C3-C4 -85°; C2-C3-C4-C5 64°; C4-C5-N6-O7 162°; C5-N6-O7-H33 103°; C13-C14-C15-N16 -21° | 1.36 |

## CCC[C@H]1[C@H](NO)[C@H](F)[C@@H]2CCC[C@@]21/C=N/c1cccnc1

| conformer | shape | ΔE (kcal/mol) |
| --- | --- | --- |
| 1 | C1-C2-C3-C4 -177°; C2-C3-C4-C5 175°; C4-C5-N6-O7 -37°; C5-N6-O7-H33 -98°; C13-C14-C15-N16 146° | 0.00 |
| 2 | C1-C2-C3-C4 -178°; C2-C3-C4-C5 -41°; C4-C5-N6-O7 173°; C5-N6-O7-H33 121°; C13-C14-C15-N16 127° | 1.47 |
| 3 | C1-C2-C3-C4 87°; C2-C3-C4-C5 163°; C4-C5-N6-O7 179°; C5-N6-O7-H33 -125°; C13-C14-C15-N16 146° | 1.54 |
| 4 | C1-C2-C3-C4 -64°; C2-C3-C4-C5 174°; C4-C5-N6-O7 174°; C5-N6-O7-H33 121°; C13-C14-C15-N16 137° | 1.56 |
| 5 | C1-C2-C3-C4 179°; C2-C3-C4-C5 -43°; C4-C5-N6-O7 -36°; C5-N6-O7-H33 -99°; C13-C14-C15-N16 135° | 1.79 |

## CCC[C@H]1[C@H](NO)[C@@H](F)[C@H]2CCC[C@@]12/C=N\c1cccnc1

| conformer | shape | ΔE (kcal/mol) |
| --- | --- | --- |
| 1 | C1-C2-C3-C4 -179°; C2-C3-C4-C5 167°; C4-C5-N6-O7 -172°; C5-N6-O7-H33 132°; C13-C14-C15-N16 -122° | 0.00 |
| 2 | C1-C2-C3-C4 63°; C2-C3-C4-C5 62°; C4-C5-N6-O7 -73°; C5-N6-O7-H33 128°; C13-C14-C15-N16 15° | 0.25 |
| 3 | C1-C2-C3-C4 73°; C2-C3-C4-C5 75°; C4-C5-N6-O7 74°; C5-N6-O7-H33 -129°; C13-C14-C15-N16 36° | 0.30 |
| 4 | C1-C2-C3-C4 -63°; C2-C3-C4-C5 175°; C4-C5-N6-O7 -74°; C5-N6-O7-H33 127°; C13-C14-C15-N16 0° | 0.36 |
| 5 | C1-C2-C3-C4 -178°; C2-C3-C4-C5 176°; C4-C5-N6-O7 -53°; C5-N6-O7-H33 -127°; C13-C14-C15-N16 -177° | 0.44 |

## CCC[C@H]1[C@H](NO)[C@@H](F)[C@@H]2CCC[C@@]21/C=N/c1cccnc1

| conformer | shape | ΔE (kcal/mol) |
| --- | --- | --- |
| 1 | C1-C2-C3-C4 -179°; C2-C3-C4-C5 176°; C4-C5-N6-O7 -67°; C5-N6-O7-H33 126°; C13-C14-C15-N16 -4° | 0.00 |
| 2 | C1-C2-C3-C4 -67°; C2-C3-C4-C5 175°; C4-C5-N6-O7 -67°; C5-N6-O7-H33 126°; C13-C14-C15-N16 -4° | 0.63 |
| 3 | C1-C2-C3-C4 -178°; C2-C3-C4-C5 177°; C4-C5-N6-O7 -68°; C5-N6-O7-H33 127°; C13-C14-C15-N16 -5° | 0.90 |
| 4 | C1-C2-C3-C4 -64°; C2-C3-C4-C5 177°; C4-C5-N6-O7 -67°; C5-N6-O7-H33 126°; C13-C14-C15-N16 -6° | 1.41 |
| 5 | C1-C2-C3-C4 178°; C2-C3-C4-C5 173°; C4-C5-N6-O7 -68°; C5-N6-O7-H33 129°; C13-C14-C15-N16 133° | 1.70 |

## CC(=O)ON1CCN(Cl)CC1

| conformer | shape | ΔE (kcal/mol) |
| --- | --- | --- |
| 1 | C1-C2-O4-N5 -180°; C2-O4-N5-C6 -122°; O4 on N5 equatorial; Cl9 on N8 equatorial | 0.00 |
| 2 | C1-C2-O4-N5 180°; C2-O4-N5-C6 122°; O4 on N5 equatorial; Cl9 on N8 axial | 0.88 |
| 3 | C1-C2-O4-N5 0°; C2-O4-N5-C6 -122°; O4 on N5 equatorial; Cl9 on N8 equatorial | 1.02 |
| 4 | C1-C2-O4-N5 180°; C2-O4-N5-C6 122°; O4 on N5 axial; Cl9 on N8 equatorial | 1.04 |
| 5 | C1-C2-O4-N5 1°; C2-O4-N5-C6 122°; O4 on N5 axial; Cl9 on N8 equatorial | 1.51 |